Computed electron affinities of radicals (gas phase, 298.15 K, ±0.5 kcal/mol)

radical,anion,electron affinity (kcal/mol)
C=NC(=O)[CH]CF,C=NC(=O)[CH-]CF,56.6
[O]c1cccc(S)c1,[O-]c1cccc(S)c1,57.7
Oc1cccc([S])c1,Oc1cccc([S-])c1,56.2